## Bonds broken and formed (calculated, gas phase, 298.15 K, bond dissociation enthalpies in kJ/mol, ±2 kJ/mol)

NC(S)C(=O)NCC(=O)O + ammonia, N -> hydrazine, NN + O=C(O)CNC(=O)CS: ΔH 126 kJ/mol
  broken: N-C in NC(S)C(=O)NCC(=O)O 312, N-H in ammonia, N 449
  formed: N-N in hydrazine, NN 274, C-H in O=C(O)CNC(=O)CS 361